## Vibrations (computed, gas phase, harmonic)

### NC(=O)[C@H]1C=C[C@H](c2ccc(Cl)cc2)C=C1, C13H12ClNO

Harmonic vibrations (cm^-1): 22, 23, 45, 57, 95, 136, 196, 224, 262, 275, 320, 353, 382, 413, 416, 435, 481, 542, 552, 574, 587, 622, 640, 676, 727, 740, 751, 781, 841, 843, 870, 904, 925, 935, 961, 982, 996, 1002, 1009, 1028, 1036, 1098, 1119, 1119, 1120, 1184, 1195, 1217, 1222, 1256, 1270, 1314, 1340, 1347, 1358, 1368, 1400, 1435, 1445, 1528, 1619, 1622, 1644, 1680, 1725, 1767, 3005, 3044, 3153, 3162, 3174, 3176, 3180, 3186, 3211, 3212, 3600, 3739
Zero-point energy: 580 kJ/mol
Entropy at 298.15 K (vibrations below 60 cm^-1 counted as 60): 502.9 J/(mol K)
Rotational constants (GHz): 1.817, 0.175, 0.171

### N[C@@H]1CC[C@@H](F)[C@H](N)C1, C6H13FN2

Harmonic vibrations (cm^-1): 108, 157, 237, 251, 266, 278, 312, 349, 374, 412, 468, 497, 532, 610, 792, 853, 867, 889, 921, 946, 988, 1028, 1060, 1077, 1086, 1099, 1140, 1162, 1185, 1207, 1250, 1276, 1289, 1313, 1339, 1342, 1346, 1395, 1410, 1413, 1427, 1431, 1491, 1500, 1508, 1657, 1662, 2949, 3019, 3022, 3034, 3037, 3045, 3080, 3084, 3102, 3488, 3496, 3577, 3581
Zero-point energy: 519 kJ/mol
Entropy at 298.15 K (vibrations below 60 cm^-1 counted as 60): 381.3 J/(mol K)
Rotational constants (GHz): 2.604, 1.210, 0.876

### N[C@@H]1CC[C@H](F)[C@H](N)C1, C6H13FN2

Harmonic vibrations (cm^-1): 112, 158, 222, 239, 249, 282, 294, 358, 410, 430, 464, 485, 588, 680, 797, 844, 870, 883, 910, 939, 963, 981, 1050, 1079, 1084, 1096, 1123, 1157, 1187, 1194, 1236, 1248, 1292, 1318, 1352, 1362, 1375, 1384, 1393, 1404, 1428, 1442, 1482, 1486, 1501, 1658, 1658, 3006, 3020, 3029, 3033, 3038, 3079, 3086, 3090, 3097, 3482, 3499, 3569, 3584
Zero-point energy: 519 kJ/mol
Entropy at 298.15 K (vibrations below 60 cm^-1 counted as 60): 380.5 J/(mol K)
Rotational constants (GHz): 2.355, 1.333, 1.020

### C[C@@H](CC(F)(F)F)O/N=C/CN(C)c1nnsc1C#N, C10H12F3N5OS

Harmonic vibrations (cm^-1): 13, 16, 24, 30, 57, 81, 98, 115, 134, 142, 155, 162, 175, 206, 241, 249, 274, 294, 312, 344, 374, 386, 409, 446, 468, 486, 493, 507, 539, 545, 554, 563, 607, 682, 685, 714, 735, 844, 860, 873, 882, 904, 911, 952, 983, 1015, 1036, 1061, 1075, 1111, 1144, 1152, 1176, 1184, 1200, 1211, 1250, 1285, 1310, 1311, 1336, 1341, 1360, 1389, 1391, 1421, 1424, 1432, 1457, 1481, 1489, 1497, 1498, 1510, 1523, 1596, 1694, 2261, 3039, 3056, 3057, 3066, 3074, 3096, 3121, 3128, 3131, 3137, 3154, 3175
Zero-point energy: 606 kJ/mol
Entropy at 298.15 K (vibrations below 60 cm^-1 counted as 60): 614.7 J/(mol K)
Rotational constants (GHz): 0.403, 0.240, 0.198

### Cc1nnc(Cl)c([C@@H]([C@H]2CC[C@@H]2C#N)[Si](C)(C)C)c1O, C14H20ClN3OSi

Harmonic vibrations (cm^-1): 17, 42, 44, 51, 80, 91, 108, 127, 140, 153, 158, 164, 165, 178, 180, 195, 204, 215, 224, 232, 255, 294, 310, 323, 335, 342, 372, 388, 404, 520, 525, 542, 554, 566, 609, 625, 635, 667, 679, 700, 703, 706, 739, 768, 770, 799, 812, 845, 864, 868, 882, 934, 947, 955, 976, 1012, 1042, 1050, 1062, 1081, 1100, 1128, 1140, 1170, 1225, 1233, 1246, 1262, 1268, 1273, 1284, 1289, 1291, 1297, 1304, 1308, 1356, 1381, 1403, 1411, 1447, 1456, 1459, 1461, 1469, 1470, 1478, 1490, 1490, 1501, 1508, 1574, 1635, 2279, 3024, 3026, 3027, 3028, 3043, 3060, 3073, 3085, 3088, 3104, 3108, 3108, 3109, 3113, 3116, 3124, 3128, 3150, 3158, 3800
Zero-point energy: 836 kJ/mol
Entropy at 298.15 K (vibrations below 60 cm^-1 counted as 60): 656.3 J/(mol K)
Rotational constants (GHz): 0.327, 0.285, 0.224

### Cc1nnc(Cl)c([C@@H]([C@H]2CC[C@H]2C#N)[Si](C)(C)C)c1O, C14H20ClN3OSi

Harmonic vibrations (cm^-1): 34, 39, 43, 65, 91, 96, 110, 123, 138, 142, 149, 162, 167, 175, 182, 197, 209, 215, 231, 238, 257, 288, 307, 317, 343, 362, 376, 405, 416, 501, 519, 558, 578, 602, 624, 640, 654, 680, 689, 700, 704, 724, 751, 770, 784, 789, 811, 835, 864, 869, 877, 904, 926, 948, 982, 987, 1020, 1045, 1062, 1076, 1101, 1120, 1144, 1178, 1204, 1237, 1244, 1259, 1264, 1274, 1276, 1288, 1291, 1294, 1298, 1321, 1356, 1382, 1397, 1416, 1453, 1456, 1459, 1462, 1468, 1472, 1478, 1482, 1488, 1489, 1506, 1573, 1597, 2276, 3024, 3027, 3033, 3037, 3053, 3062, 3087, 3106, 3107, 3107, 3108, 3110, 3114, 3117, 3119, 3133, 3137, 3153, 3162, 3661
Zero-point energy: 836 kJ/mol
Entropy at 298.15 K (vibrations below 60 cm^-1 counted as 60): 653.2 J/(mol K)
Rotational constants (GHz): 0.347, 0.273, 0.229